Proton affinities (computed, isolated molecules, 298.15 K, machine-learned potential, ±0.5 kcal/mol)

**C#CC(Br)COc1ccccc1**

ion formed	atom	proton affinity (kcal/mol)
C#CC(Br)C[OH+]c1ccccc1	O	191.6

**C#CCC(Br)CN**

ion formed	atom	proton affinity (kcal/mol)
C#CCC(Br)C[NH3+]	N	220.3

**C=C(C)CC(Br)Oc1ccccc1**

ion formed	atom	proton affinity (kcal/mol)
C=C(C)CC(Br)[OH+]c1ccccc1	O	191.9